## Electron affinities of radicals (calculated, gas phase, 298.15 K, ±0.5 kcal/mol)

radical,anion,electron affinity (kcal/mol)
N#C[C]1CCC(=O)C(S)C1,N#C[C-]1CCC(=O)C(S)C1,45.5
CS(=O)(=O)[CH]NC(=O)Cc1ccccc1,CS(=O)(=O)[CH-]NC(=O)Cc1ccccc1,46.2
N#CC1CCC(=O)[C](S)C1,N#CC1CCC(=O)[C-](S)C1,48.7
[CH2]C(=O)NCC=NCNC(C)=O,[CH2-]C(=O)NCC=NCNC(C)=O,50.5
[CH2]C(=O)OC(C=C)OC(C)=O,C=CC(OC([CH2-])=O)OC(C)=O,51.0
[CH2]C(=O)NCN=CCNC(C)=O,[CH2-]C(=O)NCN=CCNC(C)=O,51.2
[NH]c1ccncc1C1CC1,[NH-]c1ccncc1C1CC1,51.6
CS(=O)(=O)CNC(=O)[CH]c1ccccc1,CS(=O)(=O)CNC(=O)[CH-]c1ccccc1,55.8
N#CC1C[CH]C(=O)C(S)C1,N#CC1C[CH-]C(=O)C(S)C1,57.4
[CH2]S(=O)(=O)CNC(=O)Cc1ccccc1,[CH2-]S(=O)(=O)CNC(=O)Cc1ccccc1,59.1
[CH2]C(=O)Oc1nc(C2CC2)cs1,[CH2-]C(=O)Oc1nc(C2CC2)cs1,60.7
CC(=O)[N]CC=NCNC(C)=O,CC(=O)[N-]CC=NCNC(C)=O,69.9
N#CC1CCC(=O)C([S])C1,N#CC1CCC(=O)C([S-])C1,70.5
CC(=O)[N]CN=CCNC(C)=O,CC(=O)[N-]CN=CCNC(C)=O,76.2
CSc1cc([N]C(=O)c2nnn[nH]2)ccc1OC(C)N,CSc1cc([N-]C(=O)c2nnn[nH]2)ccc1OC(C)N,81.4
CS(=O)(=O)C[N]C(=O)Cc1ccccc1,CS(=O)(=O)C[N-]C(=O)Cc1ccccc1,85.2
CSc1cc(NC(=O)C2=NN=N[N]2)ccc1OC(C)N,CSc1cc(NC(=O)c2nnn[n-]2)ccc1OC(C)N,105.8